Vibrations, computed (isolated molecules, harmonic)

CCC(C)(C)CCc1ccccc1, C13H20:

Frequencies (harmonic, cm-1): 20, 33, 76, 89, 133, 184, 227, 236, 256, 274, 292, 331, 348, 366, 405, 410, 462, 485, 518, 589, 629, 710, 731, 764, 771, 792, 837, 857, 906, 924, 949, 956, 985, 990, 1003, 1007, 1019, 1025, 1050, 1060, 1077, 1094, 1107, 1156, 1174, 1197, 1221, 1238, 1254, 1273, 1310, 1325, 1336, 1339, 1364, 1381, 1392, 1401, 1416, 1421, 1481, 1486, 1491, 1496, 1502, 1503, 1508, 1514, 1517, 1522, 1533, 1633, 1654, 3016, 3021, 3023, 3028, 3040, 3044, 3056, 3059, 3093, 3095, 3100, 3107, 3108, 3111, 3119, 3163, 3166, 3183, 3193, 3206
Zero-point energy: 8.118 eV
Entropy at 298.15 K (vibrations below 60 cm^-1 counted as 60): 482.5 J/(mol K)
Rotational constants (GHz): 1.633, 0.377, 0.339

CC(C)[C@H](NC(=O)c1ccccc1)C(C)(C)C, C15H23NO:

Frequencies (harmonic, cm-1): 26, 31, 50, 62, 69, 98, 163, 167, 206, 218, 244, 253, 258, 276, 291, 309, 314, 328, 349, 379, 398, 408, 411, 419, 464, 497, 517, 552, 619, 625, 673, 702, 719, 774, 810, 836, 862, 890, 924, 938, 945, 950, 956, 962, 973, 994, 1012, 1014, 1017, 1025, 1046, 1050, 1068, 1101, 1139, 1150, 1174, 1182, 1201, 1214, 1240, 1260, 1283, 1288, 1327, 1333, 1351, 1358, 1380, 1391, 1404, 1406, 1407, 1422, 1433, 1480, 1487, 1490, 1494, 1496, 1502, 1511, 1514, 1516, 1522, 1525, 1528, 1558, 1629, 1652, 1728, 3022, 3028, 3029, 3032, 3036, 3059, 3074, 3093, 3101, 3102, 3107, 3107, 3108, 3112, 3115, 3116, 3122, 3173, 3185, 3196, 3206, 3214, 3655
Zero-point energy: 9.622 eV
Entropy at 298.15 K (vibrations below 60 cm^-1 counted as 60): 566.8 J/(mol K)
Rotational constants (GHz): 0.804, 0.264, 0.245

CC(=O)/C=C(/O)CS, C5H8O2S:

Frequencies (harmonic, cm-1): 29, 71, 104, 160, 169, 266, 295, 313, 394, 492, 554, 592, 636, 641, 733, 802, 852, 863, 962, 982, 1008, 1044, 1180, 1208, 1257, 1288, 1328, 1393, 1446, 1456, 1475, 1486, 1665, 1738, 2700, 3044, 3077, 3114, 3165, 3172, 3189, 3621
Zero-point energy: 3.345 eV
Entropy at 298.15 K (vibrations below 60 cm^-1 counted as 60): 402.3 J/(mol K)
Rotational constants (GHz): 3.681, 0.859, 0.719

O=C1[C@@H](c2ccc(F)cc2)CC[C@H]1c1ccco1, C15H13FO2:

Frequencies (harmonic, cm-1): 20, 26, 57, 70, 89, 130, 168, 196, 241, 267, 307, 367, 389, 404, 423, 462, 518, 548, 573, 600, 610, 627, 646, 654, 722, 736, 750, 812, 828, 835, 840, 855, 874, 886, 898, 908, 928, 953, 963, 978, 985, 1031, 1035, 1048, 1076, 1104, 1111, 1148, 1163, 1174, 1180, 1189, 1211, 1234, 1252, 1266, 1278, 1289, 1300, 1321, 1326, 1339, 1351, 1369, 1418, 1451, 1497, 1508, 1542, 1554, 1625, 1644, 1660, 1800, 3017, 3051, 3057, 3072, 3118, 3135, 3174, 3182, 3214, 3216, 3260, 3270, 3293
Zero-point energy: 6.676 eV
Entropy at 298.15 K (vibrations below 60 cm^-1 counted as 60): 508.5 J/(mol K)
Rotational constants (GHz): 0.801, 0.252, 0.219

CC(=O)/C=C/Cc1ccncc1, C10H11NO:

Frequencies (harmonic, cm-1): 20, 34, 55, 144, 146, 168, 195, 276, 298, 382, 384, 478, 523, 542, 555, 615, 678, 753, 802, 804, 824, 880, 887, 938, 981, 1005, 1007, 1010, 1012, 1049, 1092, 1098, 1108, 1185, 1231, 1244, 1258, 1282, 1304, 1326, 1347, 1373, 1398, 1446, 1479, 1482, 1488, 1531, 1611, 1646, 1693, 1739, 3041, 3049, 3090, 3121, 3159, 3166, 3170, 3170, 3173, 3189, 3192
Zero-point energy: 5.104 eV
Entropy at 298.15 K (vibrations below 60 cm^-1 counted as 60): 445.5 J/(mol K)
Rotational constants (GHz): 2.386, 0.380, 0.365

CC(=O)/C=C\Cc1ccncc1, C10H11NO:

Frequencies (harmonic, cm-1): 24, 39, 62, 105, 129, 178, 224, 315, 347, 381, 385, 450, 507, 547, 626, 668, 678, 748, 761, 814, 848, 868, 896, 936, 982, 987, 1007, 1008, 1013, 1040, 1054, 1093, 1107, 1191, 1213, 1232, 1244, 1267, 1287, 1328, 1372, 1392, 1446, 1449, 1474, 1484, 1485, 1530, 1611, 1645, 1674, 1748, 3042, 3056, 3112, 3136, 3151, 3166, 3167, 3171, 3173, 3186, 3201
Zero-point energy: 5.112 eV
Entropy at 298.15 K (vibrations below 60 cm^-1 counted as 60): 443.5 J/(mol K)
Rotational constants (GHz): 2.347, 0.477, 0.428